Geometry and vibrations, computed (isolated molecules, Å, at the energy minimum)

C=C[C@@H](C=O)c1ccco1, C8H8O2:

Harmonic vibrations (cm^-1): 38, 63, 87, 106, 218, 224, 315, 377, 494, 539, 610, 672, 715, 753, 759, 828, 872, 883, 902, 948, 961, 986, 1013, 1032, 1068, 1094, 1113, 1160, 1210, 1265, 1285, 1322, 1346, 1413, 1434, 1454, 1542, 1634, 1695, 1782, 2941, 3002, 3150, 3179, 3244, 3254, 3268, 3295
Zero-point energy: 368.1 kJ/mol
Entropy at 298.15 K (vibrations below 60 cm^-1 counted as 60): 404.6 J/(mol K)
Rotational constants (GHz): 2.345, 0.994, 0.835

18
C=C[C@@H](C=O)c1ccco1 C8H8O2
C 1.450 1.597 -0.728
C 1.317 -1.223 1.549
C -0.510 0.245 -0.172
C -2.602 -0.394 -0.138
H 2.002 -1.789 2.163
H 0.315 1.747 1.021
C 0.686 0.921 0.400
O -1.661 0.303 0.556
O 2.620 1.428 -0.954
H 0.028 -0.679 -2.063
H 2.486 0.513 1.587
H -3.576 -0.441 0.312
H -2.602 -1.469 -2.025
C -2.081 -0.886 -1.287
H 0.840 2.277 -1.348
H 0.424 -1.724 1.201
C 1.576 0.043 1.236
C -0.711 -0.468 -1.310

C[Si](C)(C)CC(=O)/C=C(\O)C(F)F, C8H14F2O2Si:

Harmonic vibrations (cm^-1): 16, 33, 42, 72, 129, 137, 141, 148, 161, 171, 181, 193, 217, 229, 257, 293, 309, 394, 449, 519, 570, 593, 635, 668, 681, 693, 705, 723, 738, 776, 789, 830, 840, 874, 877, 881, 943, 948, 975, 1086, 1119, 1139, 1146, 1204, 1267, 1292, 1295, 1301, 1377, 1389, 1419, 1450, 1456, 1458, 1459, 1469, 1471, 1476, 1482, 1655, 1706, 3027, 3029, 3031, 3052, 3108, 3109, 3112, 3114, 3114, 3115, 3119, 3121, 3168, 3242
Zero-point energy: 552.7 kJ/mol
Entropy at 298.15 K (vibrations below 60 cm^-1 counted as 60): 537.8 J/(mol K)
Rotational constants (GHz): 1.208, 0.331, 0.303

27
C[Si](C)(C)CC(=O)/C=C(\O)C(F)F C8H14F2O2Si
H 0.202 1.519 1.541
C -0.724 0.983 1.415
C 0.577 -1.120 0.882
H 3.497 -1.439 -0.504
H 3.061 -1.967 -2.128
O -3.093 1.082 1.422
H 0.482 -2.170 1.160
H 0.007 -1.878 -3.016
C 2.726 -1.942 -1.090
C 1.253 0.713 -1.491
F -2.462 3.763 0.761
H -2.682 3.301 2.681
H 1.571 0.763 -2.533
H -1.203 -1.490 -1.787
Si 1.086 -1.065 -0.951
F -0.786 3.621 2.154
H -0.288 -2.989 -1.676
H 2.654 -2.972 -0.739
H 1.994 1.244 -0.892
H 0.307 1.249 -1.405
C -0.725 -0.440 1.099
C -1.898 1.639 1.546
C -2.000 3.108 1.854
O -1.793 -1.054 0.962
H 1.367 -0.653 1.471
C -0.221 -1.935 -1.950
H -2.910 0.127 1.213

CC(C)(C)O/N=C/c1cnccn1, C9H13N3O:

Harmonic vibrations (cm^-1): 27, 52, 74, 109, 179, 207, 214, 252, 257, 267, 278, 340, 346, 418, 437, 445, 464, 535, 587, 617, 683, 773, 784, 861, 871, 933, 940, 948, 958, 965, 970, 992, 1025, 1033, 1051, 1062, 1077, 1186, 1206, 1233, 1253, 1285, 1303, 1319, 1366, 1402, 1405, 1425, 1440, 1476, 1493, 1494, 1503, 1505, 1505, 1527, 1576, 1619, 1656, 3043, 3044, 3049, 3121, 3123, 3131, 3133, 3137, 3139, 3147, 3181, 3198, 3202
Zero-point energy: 561.4 kJ/mol
Entropy at 298.15 K (vibrations below 60 cm^-1 counted as 60): 469.1 J/(mol K)
Rotational constants (GHz): 2.410, 0.330, 0.310

26
CC(C)(C)O/N=C/c1cnccn1 C9H13N3O
H 1.600 1.162 -1.369
C 0.939 1.980 -1.647
N -0.286 -1.651 3.216
H -1.319 3.468 -1.280
H 1.873 -4.154 3.799
H -1.740 0.019 -2.612
H -1.336 0.236 1.827
H -0.460 0.667 -3.648
N 1.834 -3.064 2.043
C 1.384 -3.349 3.270
H 1.060 2.790 -0.928
H -0.017 -2.894 4.840
H -1.232 3.042 -2.996
C -1.445 2.660 -1.999
C -0.704 0.353 -2.634
C -0.525 -0.264 1.305
C -0.506 1.515 -1.676
H -2.480 2.322 -1.968
C 0.159 -1.361 1.990
C 0.335 -2.649 3.847
H 1.229 2.343 -2.632
H -0.060 -0.480 -2.364
O -0.922 1.125 -0.341
C 1.219 -2.072 1.411
N -0.160 0.076 0.128
H 1.562 -1.819 0.418

CC(C)(C)O/N=C\c1cnccn1, C9H13N3O:

Harmonic vibrations (cm^-1): 28, 37, 94, 113, 168, 206, 211, 254, 262, 264, 342, 343, 386, 420, 431, 463, 484, 570, 607, 624, 715, 774, 812, 846, 863, 922, 935, 938, 957, 966, 971, 995, 997, 1030, 1051, 1064, 1074, 1188, 1198, 1229, 1260, 1286, 1308, 1328, 1352, 1403, 1405, 1425, 1437, 1476, 1493, 1494, 1495, 1503, 1506, 1528, 1578, 1612, 1661, 3042, 3043, 3048, 3119, 3122, 3126, 3131, 3140, 3142, 3176, 3193, 3193, 3258
Zero-point energy: 562.9 kJ/mol
Entropy at 298.15 K (vibrations below 60 cm^-1 counted as 60): 463.5 J/(mol K)
Rotational constants (GHz): 1.977, 0.401, 0.360

26
CC(C)(C)O/N=C\c1cnccn1 C9H13N3O
H 1.184 -0.598 2.735
H -0.577 -2.953 -4.556
H 0.325 2.981 0.542
H 1.346 0.961 3.557
N -1.146 0.190 0.753
O 0.194 0.328 0.453
H 0.820 3.121 2.235
N 0.213 -1.820 -3.024
H 2.346 1.613 -0.019
H 0.736 -0.683 -1.385
C -1.371 -1.163 -1.353
C 0.776 0.410 2.810
H 2.709 0.145 0.903
C -1.794 -0.499 -0.112
N -2.381 -1.789 -1.981
H -2.846 -0.611 0.116
C -2.088 -2.417 -3.113
C 0.269 2.509 1.522
C 2.301 1.153 0.967
C -0.798 -2.434 -3.633
H 2.919 1.735 1.650
H -0.260 0.347 3.137
C -0.074 -1.185 -1.886
C 0.871 1.116 1.470
H -0.772 2.464 1.832
H -2.900 -2.921 -3.620

C#C[C@@H](Br)Cc1ccc(C#N)cc1, C11H8BrN:

Harmonic vibrations (cm^-1): 31, 46, 50, 113, 148, 154, 171, 206, 276, 345, 403, 408, 431, 470, 528, 548, 562, 656, 658, 662, 680, 715, 771, 830, 854, 861, 870, 975, 989, 1003, 1042, 1083, 1127, 1170, 1200, 1208, 1220, 1236, 1319, 1336, 1343, 1365, 1445, 1492, 1548, 1614, 1661, 2176, 2282, 3067, 3105, 3127, 3177, 3192, 3209, 3212, 3462
Zero-point energy: 405.7 kJ/mol
Entropy at 298.15 K (vibrations below 60 cm^-1 counted as 60): 471.1 J/(mol K)
Rotational constants (GHz): 1.851, 0.223, 0.209

21
C#C[C@@H](Br)Cc1ccc(C#N)cc1 C11H8BrN
C -2.977 0.172 1.604
C -2.198 -0.999 -0.647
C -1.239 -0.124 -1.458
C 2.414 0.421 0.732
C 3.628 0.591 1.477
H 0.934 -1.740 -1.408
H -1.727 0.826 -1.668
H 1.552 2.259 1.429
Br -3.760 -1.429 -1.754
H -0.547 1.957 0.155
H -1.746 -1.966 -0.437
C 2.242 -0.709 -0.068
C 1.409 1.386 0.809
H -1.047 -0.623 -2.408
C -2.639 -0.373 0.584
C 0.235 1.214 0.091
N 4.608 0.726 2.079
H -3.281 0.639 2.508
C 1.064 -0.867 -0.782
C 0.049 0.088 -0.711
H 3.027 -1.448 -0.127